**Computed reaction enthalpies from bond strengths (isolated molecules, 298.15 K, bond dissociation enthalpies in kJ/mol, machine-learned potential, ±2 kJ/mol)**

C=CC(CC(C)=O)OC=C[SiH3] + Cl -> C=CC(CC(=O)CCl)OC=C[SiH3] + [H][H]: ΔH 83.1 kJ/mol
  broken: C-H in C=CC(CC(C)=O)OC=C[SiH3] 403.8, Cl-H in Cl 431.1
  formed: C-Cl in C=CC(CC(=O)CCl)OC=C[SiH3] 316.4, H-H in [H][H] 435.4

CC(C)c1cccc(NCCO)c1 + O -> CC(O)c1cccc(NCCO)c1 + C: ΔH 27.7 kJ/mol
  broken: C-C in CC(C)c1cccc(NCCO)c1 320.5, O-H in O 496.4
  formed: C-O in CC(O)c1cccc(NCCO)c1 351.2, C-H in C 438.0